Conformers, calculated (isolated molecules, atoms numbered as in the SMILES, hydrogens last, from a machine-learned potential, ±0.1 kcal/mol):

OB(O)[C@H]1Cc2ccccc2[C@H](/C=N\c2cnccn2)N1:

conformer	shape	ΔE (kcal/mol)
1	H22-O1-B2-O3 -178°; O1-B2-O3-H23 1°; O1-B2-C4-C5 -95°; C11-C12-C13-N14 145°; C13-N14-C15-C16 -132°; hydrogen bond O1-H···N21 2.26 Å	0.00
2	H22-O1-B2-O3 180°; O1-B2-O3-H23 -1°; O1-B2-C4-C5 -146°; C11-C12-C13-N14 102°; C13-N14-C15-C16 -125°; hydrogen bond O1-H···N21 2.23 Å	1.60
3	H22-O1-B2-O3 178°; O1-B2-O3-H23 176°; O1-B2-C4-C5 158°; C11-C12-C13-N14 142°; C13-N14-C15-C16 -133°	4.64
4	H22-O1-B2-O3 0°; O1-B2-O3-H23 -1°; O1-B2-C4-C5 -147°; C11-C12-C13-N14 142°; C13-N14-C15-C16 -131°	4.90
5	H22-O1-B2-O3 -2°; O1-B2-O3-H23 4°; O1-B2-C4-C5 46°; C11-C12-C13-N14 -146°; C13-N14-C15-C16 124°	5.43

OB(O)[C@H]1Cc2ccccc2[C@@H](/C=N\c2cnccn2)N1:

conformer	shape	ΔE (kcal/mol)
1	H22-O1-B2-O3 -180°; O1-B2-O3-H23 -1°; O1-B2-C4-C5 -142°; C11-C12-C13-N14 43°; C13-N14-C15-C16 -127°; hydrogen bond O1-H···N21 2.20 Å; hydrogen bond N21-H···N20 2.19 Å	0.00
2	H22-O1-B2-O3 179°; O1-B2-O3-H23 -2°; O1-B2-C4-C5 -144°; C11-C12-C13-N14 -118°; C13-N14-C15-C16 -127°; hydrogen bond O1-H···N21 2.22 Å	1.55

C=C[C@H](O)C(=O)OCCc1ccccc1:

conformer	shape	ΔE (kcal/mol)
1	C1-C2-C3-O4 4°; C2-C3-O4-H20 -115°; C2-C3-C5-O6 118°; C3-C5-O7-C8 180°; C5-O7-C8-C9 82°; hydrogen bond O4-H···O6 2.04 Å	0.00
2	C1-C2-C3-O4 5°; C2-C3-O4-H20 -118°; C2-C3-C5-O6 119°; C3-C5-O7-C8 179°; C5-O7-C8-C9 175°; hydrogen bond O4-H···O6 2.04 Å	0.35

CC(C)[C@H]1CC[C@H]2CCNC[C@H]2C1:

conformer	shape	ΔE (kcal/mol)
1	C1-C2-C4-C5 -59°	0.00
2	C1-C2-C4-C5 71°	0.07
3	C1-C2-C4-C5 177°	0.24
4	C1-C2-C4-C5 66°	0.48
5	C1-C2-C4-C5 -74°	0.54